**Computed geometry (isolated molecules, Å, at the energy minimum)**

**CC(=O)CCN(C)/C=C/F, C7H12FNO**

22
CC(=O)CCN(C)/C=C/F C7H12FNO
C 0.307 2.765 0.869
C -0.735 1.721 0.572
O -1.630 1.467 1.348
C -0.624 1.024 -0.770
C -1.279 -0.356 -0.819
N -0.463 -1.432 -0.276
C -0.242 -1.397 1.152
C 0.643 -1.762 -1.048
C 1.840 -2.129 -0.587
F 2.792 -2.531 -1.461
H 0.378 3.472 0.042
H 0.065 3.287 1.790
H 1.281 2.282 0.962
H 0.423 0.965 -1.074
H -1.114 1.689 -1.489
H -2.216 -0.327 -0.265
H -1.505 -0.611 -1.854
H 0.526 -0.668 1.448
H -1.170 -1.136 1.651
H 0.083 -2.382 1.488
H 0.484 -1.752 -2.119
H 2.157 -2.192 0.440

Rotational constants (GHz): 2.252, 0.652, 0.607

**CC(=O)CCN(C)/C=C\F, C7H12FNO**

22
CC(=O)CCN(C)/C=C\F C7H12FNO
C 1.427 -2.808 -0.112
C 1.181 -1.427 -0.657
O 2.092 -0.688 -0.961
C -0.269 -1.016 -0.812
C -0.428 0.485 -0.962
N -0.097 1.178 0.278
C 0.884 2.240 0.148
C -1.083 1.381 1.220
C -2.300 0.845 1.356
F -2.834 -0.058 0.495
H 2.474 -3.073 -0.223
H 1.158 -2.821 0.945
H 0.794 -3.538 -0.615
H -0.660 -1.534 -1.694
H -0.846 -1.385 0.036
H 0.264 0.834 -1.725
H -1.441 0.729 -1.285
H 1.776 1.838 -0.327
H 0.511 3.083 -0.445
H 1.154 2.607 1.136
H -0.812 2.063 2.015
H -2.945 1.063 2.190

Rotational constants (GHz): 1.813, 0.890, 0.684

**CC(=O)CCN(C)/C=C\O, C7H13NO2**

23
CC(=O)CCN(C)/C=C\O C7H13NO2
C -0.759 0.501 3.116
C -0.127 -0.104 1.893
O -0.272 -1.278 1.625
C 0.703 0.828 1.039
C 1.051 0.262 -0.325
N -0.139 0.061 -1.147
C -0.666 1.307 -1.673
C 0.055 -0.895 -2.182
C 0.080 -2.211 -1.944
O -0.067 -2.809 -0.745
H -1.144 -0.280 3.764
H -1.579 1.148 2.802
H -0.043 1.124 3.653
H 0.186 1.787 0.966
H 1.619 1.035 1.602
H 1.535 -0.704 -0.194
H 1.773 0.924 -0.825
H -1.582 1.105 -2.223
H 0.045 1.807 -2.347
H -0.906 1.992 -0.863
H 0.195 -0.541 -3.197
H 0.250 -2.914 -2.746
H -0.210 -2.148 -0.048

Rotational constants (GHz): 1.861, 0.958, 0.717

**CC(=O)CCN(C)/C=C/[N+](=O)[O-], C7H12N2O3**

24
CC(=O)CCN(C)/C=C/[N+](=O)[O-] C7H12N2O3
C 1.151 -2.405 -2.018
C 1.474 -1.316 -1.033
O 2.257 -1.480 -0.122
C 0.769 0.008 -1.245
C 0.925 0.957 -0.067
N 0.167 0.519 1.091
C 0.897 0.141 2.289
C -1.159 0.715 1.138
C -1.929 1.256 0.163
N -3.334 1.365 0.381
O -3.986 1.884 -0.523
O -3.825 0.949 1.429
H 0.115 -2.715 -1.876
H 1.810 -3.254 -1.867
H 1.238 -2.034 -3.039
H 1.183 0.460 -2.152
H -0.285 -0.183 -1.456
H 0.600 1.962 -0.349
H 1.973 1.008 0.220
H 1.639 -0.613 2.040
H 1.398 1.005 2.729
H 0.199 -0.265 3.016
H -1.661 0.395 2.042
H -1.617 1.641 -0.789

Rotational constants (GHz): 1.537, 0.453, 0.393

**CC(=O)CCN(C)/C=C\[N+](=O)[O-], C7H12N2O3**

24
CC(=O)CCN(C)/C=C\[N+](=O)[O-] C7H12N2O3
C -2.003 1.287 0.999
C -1.346 1.512 -0.329
O -0.729 2.521 -0.595
C -1.428 0.390 -1.355
C -0.028 0.030 -1.846
N 0.776 -0.538 -0.778
C 0.581 -1.939 -0.472
C 1.553 0.285 -0.046
C 2.058 0.147 1.206
N 1.563 -0.738 2.203
O 2.301 -0.991 3.152
O 0.401 -1.152 2.112
H -3.038 0.972 0.863
H -1.478 0.471 1.504
H -1.955 2.187 1.602
H -1.924 -0.487 -0.938
H -2.027 0.750 -2.193
H -0.084 -0.693 -2.660
H 0.463 0.932 -2.209
H 1.457 -2.314 0.051
H -0.290 -2.126 0.154
H 0.479 -2.472 -1.417
H 1.852 1.185 -0.574
H 2.848 0.780 1.565

Rotational constants (GHz): 1.416, 0.644, 0.564

**CC(=O)CCN(C)/C=C\c1ccco1, C11H15NO2**

29
CC(=O)CCN(C)/C=C\c1ccco1 C11H15NO2
C 2.478 0.945 0.211
C 2.377 -0.359 0.949
O 2.918 -1.372 0.563
C 1.532 -0.380 2.213
C 0.357 -1.324 2.002
N -0.446 -0.883 0.871
C -1.276 -1.954 0.328
C -1.148 0.309 1.125
C -1.601 1.146 0.176
C -1.360 1.041 -1.242
C -0.601 0.233 -2.043
C -0.744 0.732 -3.373
C -1.580 1.796 -3.290
O -1.966 2.003 -2.005
H 2.881 1.714 0.872
H 3.109 0.835 -0.666
H 1.476 1.261 -0.083
H 1.181 0.622 2.462
H 2.151 -0.744 3.034
H -0.246 -1.401 2.919
H 0.746 -2.314 1.769
H -0.633 -2.757 -0.029
H -1.962 -2.360 1.082
H -1.862 -1.579 -0.508
H -1.323 0.559 2.170
H -2.178 2.005 0.489
H -0.006 -0.599 -1.711
H -0.289 0.347 -4.268
H -1.984 2.476 -4.016

Rotational constants (GHz): 1.104, 0.440, 0.385